## Calculated conformers of C[C@H](Br)CCC(N)=O (gas phase, atoms numbered as in the SMILES, hydrogens last, ±0.004 eV)

| conformer | shape | energy above the lowest (eV) |
| --- | --- | --- |
| 1 | C1-C2-C4-C5 -177°; C2-C4-C5-C6 63°; C4-C5-C6-N7 -158°; C5-C6-N7-H17 177° | 0.000 |
| 2 | C1-C2-C4-C5 55°; C2-C4-C5-C6 -81°; C4-C5-C6-N7 152°; C5-C6-N7-H17 4° | 0.056 |
| 3 | C1-C2-C4-C5 -176°; C2-C4-C5-C6 176°; C4-C5-C6-N7 177°; C5-C6-N7-H17 -174° | 0.060 |
| 4 | C1-C2-C4-C5 58°; C2-C4-C5-C6 179°; C4-C5-C6-N7 -174°; C5-C6-N7-H17 174° | 0.093 |

18
C[C@H](Br)CCC(N)=O conformer 1, 0.000 eV
C -1.5578 -0.6536 2.0672
C -1.0152 -0.3489 0.6897
Br -2.0242 -1.4092 -0.6301
C 0.4659 -0.6492 0.5698
C 1.0786 -0.2981 -0.7743
C 0.9988 1.1882 -1.0656
N 1.0820 1.5220 -2.3800
O 0.9116 2.0265 -0.1874
H -1.3995 -1.7013 2.3192
H -2.6214 -0.4385 2.1306
H -1.0327 -0.0363 2.7978
H -1.2207 0.6794 0.4068
H 0.6346 -1.7052 0.7858
H 0.9638 -0.0638 1.3457
H 2.1373 -0.5651 -0.7761
H 0.6034 -0.8655 -1.5751
H 0.9953 2.4909 -2.6272
H 1.0003 0.8277 -3.0967

18
C[C@H](Br)CCC(N)=O conformer 2, 0.056 eV
C 0.8548 1.4232 0.8295
C 1.2046 1.0582 -0.5962
Br 0.2564 2.2878 -1.8133
C 0.9102 -0.3787 -0.9944
C -0.5287 -0.8240 -0.7773
C -0.8115 -1.2229 0.6589
N -2.0970 -1.0448 1.0627
O 0.0385 -1.6846 1.3957
H 1.3651 0.7414 1.5106
H -0.2162 1.3429 1.0094
H 1.1581 2.4445 1.0468
H 2.2489 1.2782 -0.7996
H 1.5601 -1.0221 -0.3968
H 1.1798 -0.5111 -2.0408
H -0.7267 -1.7118 -1.3813
H -1.2271 -0.0538 -1.1085
H -2.8056 -0.7283 0.4297
H -2.3638 -1.3941 1.9648

18
C[C@H](Br)CCC(N)=O conformer 3, 0.060 eV
C -1.4984 1.9812 1.4533
C -1.1567 1.1588 0.2313
Br -2.7733 0.1907 -0.3411
C -0.0280 0.1804 0.4798
C 0.4022 -0.5890 -0.7536
C 1.6025 -1.4728 -0.4798
N 1.9986 -2.2340 -1.5373
O 2.1886 -1.4885 0.5843
H -1.7741 1.3331 2.2835
H -2.3225 2.6620 1.2550
H -0.6242 2.5648 1.7463
H -0.9353 1.7986 -0.6206
H -0.3124 -0.5118 1.2727
H 0.8231 0.7505 0.8592
H -0.4177 -1.2073 -1.1235
H 0.6630 0.0983 -1.5629
H 2.7343 -2.8995 -1.3886
H 1.4304 -2.3153 -2.3580

18
C[C@H](Br)CCC(N)=O conformer 4, 0.093 eV
C 1.6577 0.7768 -1.6078
C 1.0084 1.4868 -0.4397
Br 2.2646 1.4974 1.0768
C -0.3288 0.9152 -0.0043
C -0.2929 -0.5484 0.3958
C -1.6564 -1.0356 0.8443
N -1.6710 -2.3041 1.3411
O -2.6675 -0.3698 0.7430
H 1.9006 -0.2549 -1.3624
H 2.5753 1.2788 -1.9042
H 0.9689 0.7801 -2.4550
H 0.8897 2.5438 -0.6608
H -1.0247 1.0418 -0.8370
H -0.7261 1.5055 0.8196
H 0.0248 -1.1787 -0.4375
H 0.4272 -0.7054 1.2017
H -2.5307 -2.6441 1.7310
H -0.8192 -2.7853 1.5554